## Computed conformers (isolated molecules, atoms numbered as in the SMILES, hydrogens last, ±0.1 kcal/mol)

### CN(/C=C\Cl)CCC#N

| conformer | shape | ΔE (kcal/mol) |
| --- | --- | --- |
| 1 | C1-N2-C3-C4 174°; C1-N2-C6-C7 -90°; N2-C6-C7-C8 65° | 0.00 |
| 2 | C1-N2-C3-C4 162°; C1-N2-C6-C7 -76°; N2-C6-C7-C8 178° | 0.46 |
| 3 | C1-N2-C3-C4 174°; C1-N2-C6-C7 -95°; N2-C6-C7-C8 176° | 1.05 |
| 4 | C1-N2-C3-C4 -5°; C1-N2-C6-C7 -71°; N2-C6-C7-C8 -179° | 1.18 |
| 5 | C1-N2-C3-C4 0°; C1-N2-C6-C7 -80°; N2-C6-C7-C8 70° | 1.67 |

### CN(/C=C/Cl)CP(C)C

| conformer | shape | ΔE (kcal/mol) |
| --- | --- | --- |
| 1 | C1-N2-C3-C4 8°; C1-N2-C6-P7 -156°; N2-C6-P7-C8 76° | 0.00 |
| 2 | C1-N2-C3-C4 -8°; C1-N2-C6-P7 103°; N2-C6-P7-C8 52° | 0.36 |
| 3 | C1-N2-C3-C4 1°; C1-N2-C6-P7 -74°; N2-C6-P7-C8 -73° | 0.50 |
| 4 | C1-N2-C3-C4 -149°; C1-N2-C6-P7 -140°; N2-C6-P7-C8 73° | 0.63 |
| 5 | C1-N2-C3-C4 -164°; C1-N2-C6-P7 -90°; N2-C6-P7-C8 -176° | 1.06 |

### CN(/C=C/Cl)Cc1ccc(C#N)cc1

| conformer | shape | ΔE (kcal/mol) |
| --- | --- | --- |
| 1 | C1-N2-C3-C4 8°; C1-N2-C6-C7 -68°; N2-C6-C7-C8 -39° | 0.00 |
| 2 | C1-N2-C3-C4 -5°; C1-N2-C6-C7 -59°; N2-C6-C7-C8 -61° | 0.08 |
| 3 | C1-N2-C3-C4 -5°; C1-N2-C6-C7 -59°; N2-C6-C7-C8 -44° | 0.19 |
| 4 | C1-N2-C3-C4 -145°; C1-N2-C6-C7 -151°; N2-C6-C7-C8 -152° | 0.64 |
| 5 | C1-N2-C3-C4 156°; C1-N2-C6-C7 -74°; N2-C6-C7-C8 164° | 1.40 |

### CN(/C=C\Cl)Cc1ccc(C#N)cc1

| conformer | shape | ΔE (kcal/mol) |
| --- | --- | --- |
| 1 | C1-N2-C3-C4 170°; C1-N2-C6-C7 -77°; N2-C6-C7-C8 144° | 0.00 |
| 2 | C1-N2-C3-C4 167°; C1-N2-C6-C7 -63°; N2-C6-C7-C8 -66° | 0.15 |
| 3 | C1-N2-C3-C4 3°; C1-N2-C6-C7 -66°; N2-C6-C7-C8 146° | 0.41 |

### CN(/C=C/F)CC(C)(C)C

| conformer | shape | ΔE (kcal/mol) |
| --- | --- | --- |
| 1 | C1-N2-C3-C4 -8°; C1-N2-C6-C7 106°; N2-C6-C7-C8 62° | 0.00 |
| 2 | C1-N2-C3-C4 156°; C1-N2-C6-C7 111°; N2-C6-C7-C8 -179° | 0.89 |

### CN(/C=C\F)CC(C)(C)C

| conformer | shape | ΔE (kcal/mol) |
| --- | --- | --- |
| 1 | C1-N2-C3-C4 22°; C1-N2-C6-C7 -107°; N2-C6-C7-C8 59° | 0.00 |
| 2 | C1-N2-C3-C4 158°; C1-N2-C6-C7 106°; N2-C6-C7-C8 -180° | 0.27 |
| 3 | C1-N2-C3-C4 177°; C1-N2-C6-C7 -78°; N2-C6-C7-C8 70° | 1.48 |